Proton affinities of COC(=O)CC(N)CCN, calculated (isolated molecules, 298.15 K, ±2 kJ/mol)

| ion formed | atom | proton affinity (kJ/mol) |
| --- | --- | --- |
| COC(=O)CC([NH3+])CCN | N | 1001.8 |
| COC(=O)CC(N)CC[NH3+] | N | 988.4 |